# Geometry (calculated, isolated molecules, Å, at the energy minimum)

21
C7H11NO2
H 2.4491 -0.7836 -0.2118
C -1.6791 1.1203 0.1898
H -1.2720 1.8028 0.9362
O 0.2086 -2.5898 0.9723
H 4.0535 -2.6038 0.4281
C -1.7421 1.8074 -1.1630
C 2.2797 -1.4073 0.6692
H -3.4283 3.0619 -0.7423
H 2.8181 -3.3421 1.4536
C 0.7913 -1.5393 0.8472
C 2.9827 -2.7463 0.5589
C -0.8732 -0.1333 0.1533
H -2.5239 3.4874 -2.2204
C -2.4406 3.1396 -1.1960
H -1.8713 3.8608 -0.6087
N 0.1240 -0.2888 0.9254
H 2.6488 -0.8233 1.5145
H 2.6033 -3.3154 -0.2869
H -1.1694 -0.9033 -0.5602
H -2.7065 0.8903 0.4900
O -1.2525 1.3058 -2.1493

Structure: CCC(=O)/N=C/CC(C)=O